**Tautomers, calculated (gas phase, 298.15 K, machine-learned potential, ±0.3 kcal/mol)**

tautomer A: tautomer B; ΔH (A to B) (kcal/mol); ΔG (A to B) (kcal/mol); B at equilibrium (%)
NC(=O)c1cncnc1: N=C(O)c1cncnc1; 11.4; 11.8; <1
C=CCNC=CN: C=CCNCC=N; 1.0; 1.1; 14
Fc1nn[nH]c1S: Fc1n[nH][nH]c1=S; 11.7; 12.3; <1
Fc1nn[nH]c1S: Fc1[nH]nnc1S; 4.5; 3.7; <1
Fc1nn[nH]c1S: Fc1n[nH]nc1S; -3.3; -3.8; >99